Calculated electron affinities of radicals (gas phase, 298.15 K, machine-learned potential, ±0.5 kcal/mol)

radical            anion               electron affinity (kcal/mol)
CCC(N)(C#N)CC[NH]  CCC(N)(C#N)CC[NH-]  35.1
CCC([NH])(C#N)CCN  CCC([NH-])(C#N)CCN  44.1